Calculated enthalpies of isomers of C16H25F2N3O (isolated molecules, 298.15 K, ±0.3 kcal/mol):

isomer: ΔH relative to the lowest isomer listed (kcal/mol)
C=CN1C[C@H]2C[C@]3(C(F)F)CCCC[C@H]3N[C@@H]2[C@H](C(N)=O)C1: 3.9
C=CN1C[C@H]2C[C@]3(C(F)F)CCCC[C@@H]3N[C@H]2[C@@H](C(N)=O)C1: 1.5
C=CN1C[C@H]2C[C@]3(C(F)F)CCCC[C@@H]3N[C@H]2[C@H](C(N)=O)C1: 0.4
C=CN1C[C@H]2C[C@]3(C(F)F)CCCC[C@H]3N[C@@H]2[C@@H](C(N)=O)C1: 0.0